A distorted molecule, calculated positions (Å) and forces (eV/Å, ±0.009). Atoms in the order of the SMILES, hydrogens last

# C[S@@](=O)/C=C/C=C/Br

Energy above the relaxed shape: 1.49 eV

atom x y z Fx Fy Fz
C1 1.97 -1.19 -1.73 0.00 1.90 -1.73
S2 2.08 -0.86 0.09 -1.92 1.05 -1.94
O3 2.37 0.58 0.16 1.94 0.89 0.49
C4 0.33 -0.68 0.20 -0.37 -7.46 -0.63
C5 -0.31 0.32 0.63 -2.60 5.43 1.22
C6 -1.80 0.44 0.76 2.29 4.80 1.82
C7 -2.32 1.62 1.25 1.22 -1.03 -0.97
Br8 -4.14 1.87 1.76 0.72 -0.16 -0.28
H9 2.98 -1.27 -2.17 -0.31 0.11 0.49
H10 1.42 -2.05 -2.05 -0.40 -1.16 0.45
H11 1.40 -0.35 -2.34 1.26 -1.17 1.89
H12 -0.33 -1.61 0.15 1.23 0.72 -0.51
H13 0.26 1.22 0.85 -0.25 -0.07 -0.05
H14 -2.42 -0.32 0.84 -2.28 -3.76 -0.38
H15 -1.67 2.50 1.33 -0.54 -0.11 0.13

Bond to hydrogen, length, relaxed length, force on H away from its neighbour:
C1–H9 1.10 1.09 -0.49
C1–H10 1.07 1.09 1.00
C1–H11 1.18 1.08 -2.41
C4–H12 1.14 1.08 -1.28
C5–H13 1.09 1.09 -0.20
C6–H14 0.98 1.08 4.31
C7–H15 1.10 1.08 -0.40